## Acidities, computed (isolated molecules, 298.15 K, from a machine-learned potential, ±0.5 kcal/mol)

### C=CN1CCOC(O)C1

| ion formed | atom | deprotonation enthalpy (kcal/mol) |
| --- | --- | --- |
| C=CN1CCOC([O-])C1 | O | 359.6 |

### CC(C)(C)CCCC[N+](=O)[O-]

| ion formed | atom | deprotonation enthalpy (kcal/mol) |
| --- | --- | --- |
| CC(C)(C)CCC[CH-][N+](=O)[O-] | C | 355.0 |

### CSCNC(=O)c1cccc(C)c1

| ion formed | atom | deprotonation enthalpy (kcal/mol) |
| --- | --- | --- |
| CSC[N-]C(=O)c1cccc(C)c1 | N | 347.5 |

### C#CC1CC(C(C)(C)C)CCC1CN

| ion formed | atom | deprotonation enthalpy (kcal/mol) |
| --- | --- | --- |
| [C-]#CC1CC(C(C)(C)C)CCC1CN | C | 373.3 |
| C#CC1CC(C(C)(C)C)CCC1C[NH-] | N | 390.4 |

### N#CNC(=O)NCF

| ion formed | atom | deprotonation enthalpy (kcal/mol) |
| --- | --- | --- |
| N#C[N-]C(=O)NCF | N | 322.9 |
| N#CNC(=O)[N-]CF | N | 337.4 |